Bonds broken and formed, computed (gas phase, 298.15 K, bond dissociation enthalpies in kcal/mol, ±0.5 kcal/mol):

CC(=O)CN(C)[N+](=O)[O-] + hydrogen peroxide (OO) -> CN(CC(=O)O)[N+](=O)[O-] + methanol (CO); broken C-C in CC(=O)CN(C)[N+](=O)[O-] 86.0, O-O in hydrogen peroxide (OO) 50.1; formed C-O in CN(CC(=O)O)[N+](=O)[O-] 109.6, C-O in methanol (CO) 91.8; ΔH 136.1 - 201.4 = -65.3 kcal/mol

CC(C)CN(C)[N+](=O)[O-] + water (O) -> CN(CC(C)(C)O)[N+](=O)[O-] + hydrogen ([H][H]); broken C-H in CC(C)CN(C)[N+](=O)[O-] 96.9, O-H in water (O) 118.6; formed C-O in CN(CC(C)(C)O)[N+](=O)[O-] 96.5, H-H in hydrogen ([H][H]) 104.1; ΔH 215.5 - 200.6 = 14.9 kcal/mol